Isomers, calculated (gas phase, 298.15 K, ±1.4 kJ/mol)

C15H17ClO:

| isomer | ΔH relative to the lowest isomer listed (kJ/mol) |
| --- | --- |
| C=C[C@@H](OC/C=C/C1CC1)c1ccc(Cl)cc1 | 0.0 |
| C=C[C@@H](OC/C=C\C1CC1)c1ccc(Cl)cc1 | 0.9 |

C3H4F3NO2:

| isomer | ΔH relative to the lowest isomer listed (kJ/mol) |
| --- | --- |
| O=C(O)CNC(F)(F)F | 0.0 |
| O=C(O)[C@@H](F)NC(F)F | 50.7 |
| O/N=C\COC(F)(F)F | 232.1 |
| C[C@@H](N=O)OC(F)(F)F | 279.0 |
| O=NOCCC(F)(F)F | 302.1 |